Reaction thermochemistry (calculated, isolated molecules, 298.15 K, from a machine-learned potential, ±2 kJ/mol)

| reaction | heat of reaction (kJ/mol) |
| --- | --- |
| C#CNC(=S)NN + [H][H] = C=CNC(=S)NN | -200.8 |